Computed positions (Å), a molecule relaxed and distorted. Atoms in the order of the SMILES, hydrogens last

## Cc1ccc(/C=N\C(=O)CN)cc1

Relaxed:
25
positions
C 2.779 -0.164 2.814
C 1.992 0.201 1.590
C 1.844 1.530 1.197
C 1.104 1.858 0.069
C 0.472 0.867 -0.684
C -0.331 1.305 -1.837
N -1.267 0.697 -2.447
C -1.784 -0.548 -2.101
O -1.459 -1.577 -2.649
C -2.894 -0.474 -1.059
N -3.520 -1.736 -0.740
C 0.633 -0.472 -0.306
C 1.384 -0.790 0.814
H 2.111 -0.449 3.628
H 3.387 0.670 3.155
H 3.436 -1.010 2.619
H 2.321 2.311 1.772
H 1.006 2.894 -0.229
H -0.098 2.306 -2.197
H -2.463 -0.032 -0.157
H -3.642 0.234 -1.416
H -3.914 -2.137 -1.581
H -2.815 -2.395 -0.437
H 0.205 -1.262 -0.904
H 1.513 -1.830 1.087

0.567 eV higher:
25
positions
C 2.762 -0.138 2.820
C 1.996 0.179 1.571
C 1.845 1.555 1.193
C 1.112 1.862 0.067
C 0.463 0.867 -0.688
C -0.360 1.304 -1.842
N -1.261 0.712 -2.488
C -1.839 -0.579 -2.111
O -1.483 -1.582 -2.632
C -2.902 -0.499 -1.025
N -3.511 -1.720 -0.738
C 0.649 -0.435 -0.270
C 1.370 -0.795 0.810
H 2.134 -0.421 3.583
H 3.409 0.664 3.143
H 3.428 -1.026 2.633
H 2.320 2.328 1.749
H 0.995 2.886 -0.219
H -0.117 2.290 -2.179
H -2.459 -0.055 -0.169
H -3.637 0.217 -1.428
H -3.923 -2.126 -1.600
H -2.817 -2.366 -0.503
H 0.195 -1.261 -0.917
H 1.472 -1.816 1.118